Bond strengths of CC(C)c1cc2ccc([N+](=O)[O-])cc2o1, calculated (isolated molecules, 298.15 K, machine-learned potential, ±3 kJ/mol)

| bond | radicals formed | bond dissociation enthalpy (kJ/mol) |
| --- | --- | --- |
| C-H | CC(C)c1[c]c2ccc([N+](=O)[O-])cc2o1 + hydrogen atom, [H] | 503 |
| C-H | CC(C)c1cc2ccc([N+](=O)[O-])[c]c2o1 + hydrogen atom, [H] | 493 |
| C-H | CC(C)c1cc2c[c]c([N+](=O)[O-])cc2o1 + hydrogen atom, [H] | 484 |
| C-H | CC(C)c1cc2[c]cc([N+](=O)[O-])cc2o1 + hydrogen atom, [H] | 477 |
| C-C | isopropyl radical, C[CH]C + O=[N+]([O-])c1ccc2c[c]oc2c1 | 469 |
| C-H | [CH2]C(C)c1cc2ccc([N+](=O)[O-])cc2o1 + hydrogen atom, [H] | 430 |
| C-H | C[C](C)c1cc2ccc([N+](=O)[O-])cc2o1 + hydrogen atom, [H] | 342 |
| C-N | CC(C)c1cc2cc[c]cc2o1 + O=[N+][O-] | 311 |
| C-C | methyl radical, [CH3] + C[CH]c1cc2ccc([N+](=O)[O-])cc2o1 | 307 |